Conformers, calculated (gas phase, atoms numbered as in the SMILES, hydrogens last, ±0.1 kcal/mol)

CC(=O)Oc1cccc(C(=O)CCO)c1

conformer: shape, relative energy (kcal/mol)
1: C1-C2-O4-C5 -180°; C2-O4-C5-C6 131°; C8-C9-C10-O11 5°; C9-C10-C12-C13 176°; C10-C12-C13-O14 64°; hydrogen bond O14-H···O11 2.15 Å, 0.00
2: C1-C2-O4-C5 -179°; C2-O4-C5-C6 61°; C8-C9-C10-O11 -179°; C9-C10-C12-C13 -176°; C10-C12-C13-O14 -64°; hydrogen bond O14-H···O11 2.14 Å, 0.12
3: C1-C2-O4-C5 180°; C2-O4-C5-C6 -58°; C8-C9-C10-O11 180°; C9-C10-C12-C13 -176°; C10-C12-C13-O14 -64°; hydrogen bond O14-H···O11 2.15 Å, 0.14
4: C1-C2-O4-C5 -179°; C2-O4-C5-C6 -86°; C8-C9-C10-O11 0°; C9-C10-C12-C13 178°; C10-C12-C13-O14 64°; hydrogen bond O14-H···O11 2.16 Å, 0.54
5: C1-C2-O4-C5 -180°; C2-O4-C5-C6 -122°; C8-C9-C10-O11 -1°; C9-C10-C12-C13 -180°; C10-C12-C13-O14 -179°, 2.62

CO[C@@](O)(COC(C)=O)c1ccco1

1: C1-O2-C3-O4 63°; O2-C3-O4-H18 86°; O2-C3-C5-O6 -178°; C3-C5-O6-C7 88°; C5-O6-C7-C8 177°; hydrogen bond O4-H···O9 2.02 Å, 0.00
2: C1-O2-C3-O4 64°; O2-C3-O4-H18 69°; O2-C3-C5-O6 -65°; C3-C5-O6-C7 112°; C5-O6-C7-C8 -173°, 2.30
3: C1-O2-C3-O4 48°; O2-C3-O4-H18 93°; O2-C3-C5-O6 176°; C3-C5-O6-C7 87°; C5-O6-C7-C8 180°; hydrogen bond O4-H···O9 2.01 Å, 2.40
4: C1-O2-C3-O4 64°; O2-C3-O4-H18 69°; O2-C3-C5-O6 -173°; C3-C5-O6-C7 -99°; C5-O6-C7-C8 174°, 3.00
5: C1-O2-C3-O4 66°; O2-C3-O4-H18 61°; O2-C3-C5-O6 -180°; C3-C5-O6-C7 -179°; C5-O6-C7-C8 179°, 3.34

C=C[C@@H](N/C=C/CN)NC(C)=O

1: C1-C2-C3-N4 -144°; C2-C3-N4-C5 65°; C3-N4-C5-C6 138°; C5-C6-C7-N8 123°; C6-C7-N8-H22 -64°, 0.00
2: C1-C2-C3-N4 -144°; C2-C3-N4-C5 65°; C3-N4-C5-C6 140°; C5-C6-C7-N8 -115°; C6-C7-N8-H22 -180°, 0.05
3: C1-C2-C3-N4 -144°; C2-C3-N4-C5 68°; C3-N4-C5-C6 136°; C5-C6-C7-N8 113°; C6-C7-N8-H22 170°, 0.87
4: C1-C2-C3-N4 -125°; C2-C3-N4-C5 -153°; C3-N4-C5-C6 -12°; C5-C6-C7-N8 9°; C6-C7-N8-H22 -174°, 1.20

C=C[C@@H](N/C=C\CN)NC(C)=O

1: C1-C2-C3-N4 133°; C2-C3-N4-C5 -166°; C3-N4-C5-C6 160°; C5-C6-C7-N8 -49°; C6-C7-N8-H22 -179°; hydrogen bond N4-H···N8 2.13 Å, 0.00
2: C1-C2-C3-N4 14°; C2-C3-N4-C5 73°; C3-N4-C5-C6 138°; C5-C6-C7-N8 94°; C6-C7-N8-H22 -55°, 1.04
3: C1-C2-C3-N4 14°; C2-C3-N4-C5 72°; C3-N4-C5-C6 138°; C5-C6-C7-N8 101°; C6-C7-N8-H22 -60°, 1.06
4: C1-C2-C3-N4 128°; C2-C3-N4-C5 -96°; C3-N4-C5-C6 153°; C5-C6-C7-N8 -43°; C6-C7-N8-H22 -179°; hydrogen bond N4-H···N8 2.08 Å, 1.49
5: C1-C2-C3-N4 120°; C2-C3-N4-C5 -170°; C3-N4-C5-C6 157°; C5-C6-C7-N8 -48°; C6-C7-N8-H22 179°; hydrogen bond N4-H···N8 2.11 Å, 2.14

N#C[C@@](N)(Cc1ccccc1)C(F)(F)F

1: C2-C3-N4-H16 -51°; C2-C3-C5-C6 -66°; C3-C5-C6-C7 -93°; C2-C3-C12-F13 65°, 0.00
2: C2-C3-N4-H16 -180°; C2-C3-C5-C6 -174°; C3-C5-C6-C7 83°; C2-C3-C12-F13 -66°, 2.02
3: C2-C3-N4-H16 -175°; C2-C3-C5-C6 -54°; C3-C5-C6-C7 -88°; C2-C3-C12-F13 -59°, 2.24
4: C2-C3-N4-H16 68°; C2-C3-C5-C6 60°; C3-C5-C6-C7 99°; C2-C3-C12-F13 71°, 2.43

CN(C)[C@@H]1CCO1

1: C1-N2-C4-C5 -178°, 0.00
2: C1-N2-C4-C5 163°, 1.86
3: C1-N2-C4-C5 -82°, 2.03

18
CN(C)[C@@H]1CCO1 conformer 1, 0.00 kcal/mol
C -1.4271 1.4277 -0.8350
N -0.6354 0.2062 -0.7880
C -1.4017 -0.8649 -0.1687
C 0.6420 0.4262 -0.2095
C 1.6209 -0.7498 -0.1139
C 1.6251 -0.4714 1.3920
O 0.6560 0.5857 1.2470
H -0.8519 2.2179 -1.3138
H -1.7289 1.7680 0.1628
H -2.3248 1.2500 -1.4249
H -0.8348 -1.7921 -0.1680
H -2.3059 -1.0276 -0.7521
H -1.6856 -0.6274 0.8619
H 1.0632 1.3189 -0.6732
H 1.2086 -1.7085 -0.4097
H 2.5631 -0.5895 -0.6286
H 1.2509 -1.2731 2.0291
H 2.5665 -0.0965 1.7926

18
CN(C)[C@@H]1CCO1 conformer 2, 1.86 kcal/mol
C 0.3555 -0.7134 -1.8581
N -0.3922 -0.2862 -0.6846
C -1.3143 -1.3295 -0.2695
C 0.5169 0.0066 0.3970
C -0.1071 0.8319 1.5272
C 0.7794 1.9623 0.9937
O 1.4168 1.0664 0.0551
H 0.9138 -1.6441 -1.6722
H 1.0571 0.0659 -2.1409
H -0.3363 -0.8849 -2.6804
H -0.7986 -2.2759 -0.0436
H -2.0310 -1.5141 -1.0670
H -1.8619 -1.0170 0.6180
H 1.0832 -0.8915 0.6934
H 0.1460 0.4941 2.5275
H -1.1774 0.9854 1.4344
H 0.2492 2.7618 0.4782
H 1.5011 2.3822 1.6917

18
CN(C)[C@@H]1CCO1 conformer 3, 2.03 kcal/mol
C 1.0771 -1.7820 0.3161
N 0.3075 -0.6681 0.8322
C 1.1558 0.4565 1.1778
C -0.7856 -0.3394 -0.0267
C -0.6045 0.5478 -1.2870
C -1.6561 1.4411 -0.6291
O -1.6527 0.6354 0.5705
H 0.4180 -2.6255 0.1162
H 1.8105 -2.0880 1.0602
H 1.6178 -1.5346 -0.6101
H 1.8009 0.1698 2.0064
H 0.5341 1.2891 1.4960
H 1.7982 0.7813 0.3467
H -1.3193 -1.2703 -0.2370
H 0.3785 1.0020 -1.3752
H -0.8827 0.0859 -2.2296
H -1.3638 2.4687 -0.4165
H -2.6336 1.4302 -1.1109